Bonds broken and formed (calculated, isolated molecules, 298.15 K, bond dissociation enthalpies in kcal/mol, from a machine-learned potential, ±0.5 kcal/mol):

CP(C)C1C=CCCC1 + CCl (chloromethane) → C (methane) + CP(C)C1C=CCCC1Cl: ΔH -7.9 kcal/mol
  broken: H-C in CP(C)C1C=CCCC1 97.0, C-Cl in CCl (chloromethane) 83.6
  formed: H-C in C (methane) 104.7, C-Cl in CP(C)C1C=CCCC1Cl 83.8

CC(=O)NCNC(=O)COC(C)=O + N (ammonia) → CC(N)=O (acetamide) + CC(=O)OCC(=O)NCN: ΔH 8.7 kcal/mol
  broken: C-N in CC(=O)NCNC(=O)COC(C)=O 102.5, N-H in N (ammonia) 107.2
  formed: C-N in CC(N)=O (acetamide) 98.0, N-H in CC(=O)OCC(=O)NCN 103.0

COC(C)CCO + OO (hydrogen peroxide) → COC(C)O + OCCO (ethylene glycol): ΔH -57.3 kcal/mol
  broken: C-C in COC(C)CCO 87.5, O-O in OO (hydrogen peroxide) 50.1
  formed: C-O in COC(C)O 99.2, C-O in OCCO (ethylene glycol) 95.7

O=S1(=O)CCC=C1CCO + N (ammonia) → NCC1=CCCS1(=O)=O + CO (methanol): ΔH 15.2 kcal/mol
  broken: C-C in O=S1(=O)CCC=C1CCO 77.6, N-H in N (ammonia) 107.2
  formed: C-N in NCC1=CCCS1(=O)=O 73.6, C-H in CO (methanol) 96.0

CP(C)CC(=O)C=CO + O (water) → O=C(C=CO)CO + CPC: ΔH 17.6 kcal/mol
  broken: C-P in CP(C)CC(=O)C=CO 68.5, O-H in O (water) 118.6
  formed: C-O in O=C(C=CO)CO 89.4, P-H in CPC 80.1